Calculated geometry and vibrations (gas phase, Å, at the energy minimum):

CC(C)c1nc(C(=O)O)ns1, C6H8N2O2S

Harmonic vibrations (cm^-1): 28, 67, 108, 122, 195, 230, 234, 268, 286, 364, 391, 436, 502, 594, 613, 641, 683, 703, 751, 812, 873, 895, 941, 965, 981, 1101, 1120, 1135, 1193, 1212, 1331, 1340, 1388, 1404, 1418, 1425, 1454, 1494, 1499, 1509, 1513, 1536, 1855, 3044, 3044, 3045, 3124, 3126, 3132, 3135, 3712
Zero-point energy: 90.0 kcal/mol
Entropy at 298.15 K (vibrations below 60 cm^-1 counted as 60): 431.8 J/(mol K)
Rotational constants (GHz): 1.747, 0.621, 0.508

19
CC(C)c1nc(C(=O)O)ns1
H 1.4279 1.1844 -1.5326
H 2.3081 1.5441 -0.0443
H 2.2586 -0.8720 0.5642
N -0.7948 0.2889 -0.0914
C 1.3323 -1.5685 -1.2471
H 0.9464 -2.4869 -0.8074
H 2.2708 -1.7945 -1.7509
C 1.5592 -0.4938 -0.1852
O -3.9777 1.0675 1.4900
C -1.7772 0.4453 0.8315
H 3.0699 0.5643 -1.3029
H -3.5150 0.7596 2.2827
N -1.5527 0.1265 2.0906
H 0.6154 -1.2132 -1.9852
C -3.1309 0.9780 0.4546
C 2.1280 0.7829 -0.8021
C 0.2674 -0.1875 0.5071
S -0.0071 -0.4175 2.1868
O -3.4288 1.2927 -0.6584

CC(C)[C@H](O)C(=O)OCCl, C6H11ClO3

Harmonic vibrations (cm^-1): 36, 53, 75, 100, 143, 226, 239, 247, 270, 317, 353, 368, 401, 452, 485, 545, 658, 758, 784, 844, 898, 935, 971, 988, 1031, 1046, 1109, 1135, 1171, 1218, 1225, 1278, 1301, 1325, 1357, 1377, 1379, 1410, 1426, 1461, 1489, 1495, 1503, 1515, 1518, 1801, 3026, 3030, 3042, 3052, 3104, 3113, 3126, 3127, 3130, 3208, 3764
Zero-point energy: 107.8 kcal/mol
Entropy at 298.15 K (vibrations below 60 cm^-1 counted as 60): 446.4 J/(mol K)
Rotational constants (GHz): 1.966, 0.627, 0.554

21
CC(C)[C@H](O)C(=O)OCCl
H -1.7144 0.4163 -0.6407
H -0.1579 -1.0442 2.4585
C 0.8533 -1.8342 -2.0338
C -1.6056 1.1373 0.1728
H 1.4854 2.2613 -0.3962
C -0.5672 0.6636 1.1803
C 0.9667 0.1311 -0.7823
H -0.5349 1.3794 2.0044
C 0.8542 0.7394 0.5981
H -1.8676 -0.6576 2.2710
H 1.5346 0.1848 1.2522
H -1.3287 2.1000 -0.2539
H -0.9967 -1.4551 0.9637
O 0.7263 -1.1977 -0.7838
H 0.2776 -2.7478 -1.9735
O 1.2592 2.0843 0.5241
H 0.5293 -1.1824 -2.8362
O 1.2384 0.7627 -1.7687
C -0.9129 -0.7060 1.7485
Cl 2.5398 -2.2775 -2.3537
H -2.5790 1.2424 0.6494

O=C(c1cnccn1)[C@H]1CC[C@H]2CSCC[C@@H]2O1, C13H16N2O2S

Harmonic vibrations (cm^-1): 26, 42, 58, 76, 133, 145, 155, 194, 248, 270, 291, 309, 340, 350, 366, 385, 418, 446, 454, 484, 501, 554, 603, 624, 690, 699, 756, 771, 776, 795, 838, 843, 871, 889, 904, 926, 967, 980, 992, 1001, 1022, 1028, 1036, 1051, 1074, 1086, 1093, 1105, 1130, 1161, 1175, 1187, 1194, 1200, 1230, 1245, 1259, 1274, 1282, 1309, 1316, 1321, 1340, 1341, 1349, 1373, 1386, 1395, 1404, 1427, 1437, 1469, 1476, 1489, 1492, 1499, 1502, 1578, 1618, 1758, 3012, 3018, 3024, 3036, 3041, 3042, 3050, 3073, 3084, 3094, 3095, 3109, 3111, 3181, 3197, 3209
Zero-point energy: 175.3 kcal/mol
Entropy at 298.15 K (vibrations below 60 cm^-1 counted as 60): 519.0 J/(mol K)
Rotational constants (GHz): 1.211, 0.172, 0.168

34
O=C(c1cnccn1)[C@H]1CC[C@H]2CSCC[C@@H]2O1
H -1.7428 0.8855 -1.5040
C -0.1559 1.7127 -0.3176
O 0.3102 -0.9281 -1.3097
O 0.5985 -1.3327 1.4088
H 0.5417 1.5436 -2.3424
N -2.5359 -1.8111 4.0549
C 1.4033 -0.0168 -1.1676
C 0.9462 1.4270 -1.3318
H 2.6665 -1.4930 -2.0301
N -2.9260 -1.3336 1.3168
H 4.1673 0.2781 -1.1313
H 2.5619 2.2640 -0.1692
C -0.5158 -1.1479 0.9697
H 1.9910 -0.3511 -3.1950
H 1.8335 -0.1295 -0.1663
H 1.7870 3.4153 -1.2563
C 2.4283 -0.4412 -2.1993
H -2.0913 0.8733 0.2180
H -0.5161 -1.6156 3.6347
H -4.9388 -1.5387 1.7205
H -4.5918 -1.9621 4.1590
C -3.9445 -1.5518 2.1458
C -0.7950 -0.7150 -0.4644
H -0.5152 2.7379 -0.4237
H 4.4199 0.0793 -2.8631
H 0.2537 1.6187 0.6939
C -1.3015 0.7308 -0.5181
C 2.1197 2.3813 -1.1623
H -1.5815 -1.3721 -0.8357
C -1.7073 -1.3608 1.8631
C -1.5158 -1.5983 3.2249
C -3.7498 -1.7880 3.5027
C 3.6981 0.3919 -2.1105
S 3.3981 2.1480 -2.4146

O=C(c1cnccn1)[C@H]1CC[C@@H]2CSCC[C@@H]2O1, C13H16N2O2S

Harmonic vibrations (cm^-1): 32, 43, 44, 89, 132, 152, 164, 184, 238, 249, 281, 311, 332, 332, 368, 394, 430, 441, 454, 509, 540, 612, 620, 635, 681, 690, 726, 743, 777, 792, 822, 856, 864, 874, 902, 916, 974, 978, 998, 1008, 1016, 1035, 1038, 1048, 1068, 1073, 1086, 1107, 1124, 1135, 1181, 1195, 1198, 1212, 1228, 1244, 1256, 1278, 1292, 1310, 1318, 1332, 1340, 1345, 1354, 1370, 1383, 1405, 1415, 1422, 1444, 1467, 1475, 1484, 1488, 1503, 1510, 1579, 1620, 1765, 3009, 3013, 3031, 3036, 3038, 3040, 3047, 3053, 3082, 3097, 3100, 3106, 3112, 3178, 3195, 3205
Zero-point energy: 175.4 kcal/mol
Entropy at 298.15 K (vibrations below 60 cm^-1 counted as 60): 518.2 J/(mol K)
Rotational constants (GHz): 0.860, 0.210, 0.179

34
O=C(c1cnccn1)[C@H]1CC[C@@H]2CSCC[C@@H]2O1
H 2.4900 0.6668 1.3067
C 1.8756 0.6466 -1.4136
C 0.3995 0.3825 1.0149
H 0.8192 -1.1701 -1.8298
H 2.9441 1.7583 -2.9281
H -0.4990 0.9759 0.8096
C -1.0685 -1.1343 2.4741
H 2.2837 0.2267 -3.4947
C 0.6401 -0.2464 -1.2730
H 1.0319 2.4929 -0.6800
C -3.2636 -2.5852 2.7949
S 0.6876 1.9971 -3.5622
H 2.7686 2.3646 -0.4779
H -4.1665 -3.1688 2.9139
N -2.2431 -2.8760 3.6030
C -0.5525 0.7177 -3.2712
N -2.0892 -0.8511 1.6619
O 0.5005 -0.6839 0.0786
C -3.1897 -1.5794 1.8368
H -0.2993 -0.1624 -3.8669
C -1.1468 -2.1367 3.4403
C -0.6567 0.3635 -1.7946
H 1.5141 2.0703 1.7160
H -0.3015 -2.3364 4.0835
H -0.9218 1.2630 -1.2395
C 1.6304 1.2616 0.9943
H -1.4947 1.1135 -3.6461
C 2.0841 1.0919 -2.8589
C 1.8354 1.8014 -0.4178
H -1.4522 -0.3674 -1.6353
H -4.0344 -1.3580 1.1983
C 0.1809 -0.3165 2.3450
O 0.9619 -0.2379 3.2666
H 2.7319 0.0163 -1.1488